**Geometry and vibrations of C[S@](=O)C[C@@H](O)[C@H](O)B(O)O, C4H11BO5S (calculated, isolated molecules, Å, at the energy minimum)**

Harmonic vibrations (cm^-1): 40, 46, 80, 92, 160, 192, 210, 256, 266, 294, 326, 362, 369, 420, 483, 485, 513, 548, 584, 649, 662, 690, 702, 729, 837, 864, 946, 952, 1022, 1032, 1050, 1066, 1077, 1102, 1126, 1176, 1225, 1255, 1285, 1336, 1342, 1364, 1381, 1435, 1449, 1455, 1458, 1467, 1475, 2978, 3006, 3049, 3067, 3133, 3155, 3162, 3653, 3777, 3785, 3846
Zero-point energy: 454.3 kJ/mol
Entropy at 298.15 K (vibrations below 60 cm^-1 counted as 60): 464.4 J/(mol K)
Rotational constants (GHz): 1.544, 0.568, 0.460

22
C[S@](=O)C[C@@H](O)[C@H](O)B(O)O C4H11BO5S
C 2.79 0.48 0.42
S 2.11 1.20 -1.07
O 1.66 2.57 -0.69
C 0.63 0.18 -1.18
C -0.44 0.63 -0.20
O -0.99 1.87 -0.59
C -1.62 -0.35 -0.16
O -2.69 0.23 0.58
B -1.30 -1.73 0.55
O -2.04 -2.12 1.61
O -0.28 -2.52 0.10
H 2.07 0.55 1.23
H 3.06 -0.56 0.23
H 3.68 1.05 0.66
H 0.92 -0.86 -1.04
H 0.25 0.31 -2.20
H -0.03 0.72 0.81
H -0.25 2.50 -0.60
H -1.93 -0.52 -1.20
H -2.72 1.16 0.32
H -2.69 -1.44 1.81
H -0.21 -3.33 0.61